Calculated conformers of C=CC/C=C/[C@H](O)c1ccc(C#N)cc1 (gas phase, atoms numbered as in the SMILES, hydrogens last, ±0.4 kJ/mol):

conformer: shape, energy above the lowest (kJ/mol)
1: C1-C2-C3-C4 116°; C2-C3-C4-C5 114°; C4-C5-C6-O7 -119°; C5-C6-O7-H24 49°; C5-C6-C8-C9 -76°, 0.0
2: C1-C2-C3-C4 -117°; C2-C3-C4-C5 -119°; C4-C5-C6-O7 -118°; C5-C6-O7-H24 51°; C5-C6-C8-C9 112°, 0.1
3: C1-C2-C3-C4 -119°; C2-C3-C4-C5 10°; C4-C5-C6-O7 -118°; C5-C6-O7-H24 49°; C5-C6-C8-C9 -67°, 0.5
4: C1-C2-C3-C4 116°; C2-C3-C4-C5 -12°; C4-C5-C6-O7 -121°; C5-C6-O7-H24 49°; C5-C6-C8-C9 -69°, 0.9